Computed positions (Å) and forces (meV/Å, ±9), distorted molecules. Atoms in the order of the SMILES, hydrogens last

**CC/C(=C\c1ccc(OC)cc1)C1CC1**

Energy above the relaxed shape: 8109 meV

atom x y z Fx Fy Fz
C1 -2.747 0.235 -1.895 2362 -2491 7047
C2 -1.371 -0.471 -1.934 2740 3559 1380
C3 -0.912 -1.441 -0.760 379 6966 -2400
C4 -0.009 -1.015 0.156 -2616 -5126 -310
C5 0.611 0.175 0.511 3232 -2180 19
C6 0.024 1.334 0.421 3759 6621 38
C7 0.921 2.649 0.547 -5412 -5983 -190
C8 2.140 2.466 1.016 1697 -1458 74
O9 2.717 3.661 1.221 823 1033 1191
C10 3.950 3.638 1.781 3036 -8098 -343
C11 2.780 1.141 1.185 -11166 906 -3749
C12 2.000 0.004 0.846 629 3125 1259
C13 -1.565 -2.630 -0.816 -3814 -5508 -4365
C14 -3.044 -2.876 -0.322 7179 6777 7828
C15 -1.785 -3.583 0.278 -6740 -4647 -12902
H16 -3.432 -0.529 -1.797 -2070 -1485 -922
H17 -2.883 0.651 -0.815 380 238 -1951
H18 -2.801 0.884 -2.627 -847 3134 -3404
H19 -0.520 0.503 -1.918 -2173 -2875 -321
H20 -1.340 -0.899 -2.915 590 -771 -415
H21 0.178 -1.958 0.684 845 649 902
H22 -0.935 1.458 0.096 -2396 237 -539
H23 0.328 3.509 0.564 -12 1525 -194
H24 4.183 3.040 2.873 -1376 1130 -2901
H25 4.764 3.096 0.951 -2028 1044 2279
H26 4.406 4.475 1.933 1619 5719 618
H27 3.653 1.073 1.442 9269 -735 2801
H28 2.415 -0.977 0.966 83 -275 -140
H29 -1.685 -3.118 -1.965 1144 1165 2940
H30 -3.345 -2.016 0.443 178 -1856 -1904
H31 -3.736 -3.348 -0.748 -5019 -3789 -3706
H32 -1.309 -3.468 1.011 5752 2031 11204
H33 -1.711 -4.642 -0.150 -29 1416 1076

**COCC=C=CC[SiH3]**

Energy above the relaxed shape: 257 meV

atom x y z Fx Fy Fz
C1 -0.487 -1.385 2.204 -95 4583 -4261
O2 -1.821 -0.846 2.166 111 -664 563
C3 -2.011 0.253 1.299 378 -188 16
C4 -1.975 -0.147 -0.153 31 9 2
C5 -1.052 0.272 -0.982 -5 -10 -10
C6 -0.100 0.692 -1.778 -10 -2 18
C7 1.224 -0.004 -1.945 8 -34 5
Si8 2.548 0.836 -0.911 13 -3 -12
H9 0.209 -0.527 2.419 -364 -900 172
H10 -0.431 -2.123 2.876 40 -2668 2488
H11 -0.216 -1.706 1.161 -106 -145 985
H12 -2.990 0.657 1.549 1 -32 43
H13 -1.254 1.022 1.486 13 21 -10
H14 -2.748 -0.825 -0.496 1 -3 -2
H15 -0.250 1.618 -2.321 -3 7 -7
H16 1.524 0.001 -2.994 0 3 2
H17 1.146 -1.046 -1.632 0 19 -4
H18 2.629 2.267 -1.268 -3 0 2
H19 2.196 0.718 0.517 -7 1 7
H20 3.866 0.209 -1.138 -4 4 -1